Geometry, computed (isolated molecules, Å, at the energy minimum):

**C=C[C@H](CN)S/C=C\S, C6H11NS2**

Rotational constants (GHz): 1.806, 0.664, 0.577

20
C=C[C@H](CN)S/C=C\S C6H11NS2
S 1.71 1.96 3.00
H -2.66 0.22 -0.95
H 0.87 -1.17 -0.28
H -0.54 0.97 -1.93
H 0.50 -0.02 3.58
H -0.89 -0.40 1.66
H -2.90 -2.16 -0.59
H 1.58 2.51 1.78
C -1.91 -1.72 -0.70
C 0.76 -0.58 -1.19
N 2.01 0.11 -1.45
H 1.96 0.64 -2.31
C -1.78 -0.41 -0.91
C -0.22 0.45 1.67
H 2.20 0.77 -0.71
H 0.58 -1.28 -2.01
C 0.56 0.66 2.74
H -1.07 -2.39 -0.63
S -0.29 1.53 0.30
C -0.48 0.32 -1.06

**CC(C)(C)COC(=N)CC1CC1, C10H19NO**

Rotational constants (GHz): 2.501, 0.355, 0.342

31
CC(C)(C)COC(=N)CC1CC1 C10H19NO
H 0.81 -2.56 -3.13
H -0.87 -1.80 -1.39
C 1.24 1.74 3.27
C -0.62 -0.88 -3.30
O -0.14 0.14 0.21
C 0.24 0.94 2.44
H 1.76 0.36 1.00
H 1.36 2.75 2.88
H -1.81 -0.34 -1.59
N 1.31 0.46 -1.53
H -0.60 -1.06 2.43
H 0.94 -1.64 -4.70
C 0.79 0.87 1.02
H 2.22 1.26 3.27
H -1.02 2.65 2.03
H -1.66 -2.82 -3.49
H 0.90 1.81 4.30
C -1.11 1.65 2.44
C 0.09 -0.46 3.02
H -1.49 1.74 3.46
H 1.06 -0.98 3.03
H 1.39 0.22 -2.51
C 0.22 -0.01 -1.08
H -0.28 -0.42 4.04
H -1.84 1.10 1.85
C 0.34 -1.91 -3.85
C -1.15 -2.06 -4.06
H -1.53 -1.89 -5.05
H 0.93 1.87 0.60
H -0.64 0.07 -3.82
C -0.84 -0.80 -1.82

**NCC1(F)CCCCC1, C7H14FN**

Rotational constants (GHz): 2.956, 1.171, 1.045

23
NCC1(F)CCCCC1 C7H14FN
H -0.76 0.00 -2.19
F -0.68 -1.62 -0.15
H -0.36 2.55 -0.56
H 0.43 1.25 -2.52
C -1.75 1.07 0.16
H 1.42 -0.69 -1.32
H 0.47 -1.71 2.17
H 1.73 -0.54 1.80
H 2.55 -2.01 0.14
H 1.31 -3.04 0.35
C -0.78 0.37 1.11
N 1.90 -2.37 0.82
H -1.32 -0.17 1.89
C 0.85 0.06 -0.78
H -0.15 1.11 1.61
H -2.36 1.78 0.71
C 1.08 -1.29 1.36
H -1.70 2.24 -1.66
C 0.13 -0.60 0.39
C -1.00 1.76 -0.97
H 1.55 0.79 -0.37
H -2.43 0.32 -0.26
C -0.13 0.76 -1.72

**C=C(CO/C=C\C(N)=O)C(C)(C)C, C10H17NO2**

Rotational constants (GHz): 2.068, 0.312, 0.311

30
C=C(CO/C=C\C(N)=O)C(C)(C)C C10H17NO2
H 1.24 -1.64 -2.55
H 0.19 -0.93 1.70
N 2.29 1.23 3.42
O 1.10 1.13 0.93
C -0.06 -0.60 -0.36
C -0.25 -1.28 0.77
H -1.63 -2.68 -2.65
C 0.42 -0.97 -2.79
H 1.74 0.46 -0.85
H -0.79 1.97 0.94
C 1.20 1.95 3.83
H -0.50 -3.15 -1.37
H -0.83 -2.19 0.81
H 0.29 1.45 -0.94
C -1.78 -0.03 -2.08
H -1.42 1.00 -2.19
H 3.05 1.16 4.07
C 0.12 2.15 2.84
H 2.40 0.97 2.46
H -0.74 2.69 3.22
O 1.10 2.39 4.96
C -1.25 -2.41 -1.66
H -2.23 -0.32 -3.03
H -0.01 -1.29 -3.75
H -2.57 -0.03 -1.32
C -0.66 -1.01 -1.71
H 0.82 0.03 -2.94
H -2.08 -2.48 -0.96
C 0.78 0.65 -0.37
C 0.08 1.77 1.56

**CC(=O)[C@H]1CCC[C@@H](CN)O1, C8H15NO2**

Rotational constants (GHz): 1.674, 0.792, 0.603

26
CC(=O)[C@H]1CCC[C@@H](CN)O1 C8H15NO2
H 1.07 -0.55 1.76
C 0.32 2.00 0.99
N -2.36 -0.30 -1.54
O -0.11 -0.69 0.07
C 1.46 1.13 0.47
O 3.29 -1.27 0.69
C -1.21 0.06 0.59
H -2.54 -1.54 0.20
C -1.00 1.55 0.37
H 1.59 1.30 -0.61
H 0.51 3.05 0.78
H -3.19 -0.66 -1.98
C 1.12 -0.34 0.68
H -3.31 0.04 0.29
C -2.44 -0.49 -0.09
H 1.14 -2.63 -1.05
H 2.86 -2.44 -1.50
H -1.84 2.09 0.81
H 2.40 1.35 0.97
H 1.64 -1.21 -1.94
H 0.27 1.89 2.08
H -1.58 -0.82 -1.90
H -1.00 1.74 -0.70
C 2.23 -1.21 0.11
H -1.28 -0.14 1.67
C 1.96 -1.92 -1.18

**C[P@](C[Si](C)(C)C)Nc1cc(F)c2c(Oc3nnsn3)noc2c1, C13H17FN5O2PSSi**

Rotational constants (GHz): 0.315, 0.102, 0.092

41
C[P@](C[Si](C)(C)C)Nc1cc(F)c2c(Oc3nnsn3)noc2c1 C13H17FN5O2PSSi
C 1.26 -2.07 0.04
C -1.49 -2.42 4.71
H 1.30 -1.01 -2.20
C 1.03 4.30 -1.62
C 0.08 -3.16 3.21
C 2.08 1.72 -0.37
H -0.93 -1.57 -4.45
H -0.38 2.33 -3.44
Si 0.61 2.53 -1.21
N -1.09 -1.13 4.52
C -0.88 2.47 -0.09
H -1.10 1.45 0.24
H 1.30 4.85 -0.71
C 0.18 -1.46 -0.59
C -0.49 -0.58 -4.38
N 1.31 -3.57 3.30
O 1.93 -3.22 2.09
H -0.99 0.08 -5.10
N 0.36 -0.92 -1.85
O -0.78 -3.45 4.22
H -1.93 -0.93 -0.46
S -3.11 -1.19 5.83
C -1.26 -1.92 1.29
P -0.74 0.10 -2.70
H 1.88 4.36 -2.30
F -2.46 -1.86 1.89
C 0.22 1.65 -2.83
H 0.19 4.81 -2.08
H 2.23 -2.14 -0.42
H 1.15 1.47 -3.39
N -1.92 -0.32 5.09
C 1.02 -2.59 1.31
H 2.37 2.30 0.51
H -1.77 2.86 -0.58
H 2.94 1.67 -1.04
H 1.85 0.71 -0.03
H -0.71 3.07 0.81
C -0.20 -2.53 1.96
C -1.09 -1.39 0.04
N -2.57 -2.66 5.41
H 0.57 -0.63 -4.64